Tautomers (calculated, isolated molecules, 298.15 K, from a machine-learned potential, ±0.4 kcal/mol)

| tautomer A | tautomer B | ΔH (A to B) (kcal/mol) | ΔG (A to B) (kcal/mol) | B at equilibrium (%) |
| --- | --- | --- | --- | --- |
| CC(=O)CC(=O)OCS | CC(O)=CC(=O)OCS | -2.8 | -1.7 | 95 |
| CC(=O)CC(=O)OCS | C=C(O)C=C(O)OCS | 29.9 | 30.5 | <1 |
| CC(=O)CC(=O)OCS | C=C(O)CC(=O)OCS | 10.0 | 10.9 | <1 |
| CC(=O)COC(=O)CN | CC(=O)COC(O)C=N | 21.3 | 21.7 | <1 |
| CC(=O)COC(=O)CN | C=C(O)COC(=O)CN | 9.1 | 10.1 | <1 |
| CC(=O)COC(=O)CN | CC(O)=COC(O)=CN | 33.3 | 33.5 | <1 |
| CC(=O)COC(=O)CN | C=C(O)COC(O)C=N | 32.5 | 34.3 | <1 |